**Conformers (calculated, isolated molecules, atoms numbered as in the SMILES, hydrogens last, from a machine-learned potential, ±0.1 kcal/mol)**

NCc1ccccc1NCc1cccc(/N=C\c2nnsn2)c1Br

conformer	shape	ΔE (kcal/mol)
1	H25-N1-C2-C3 179°; N1-C2-C3-C4 121°; C7-C8-N9-C10 -8°; C8-N9-C10-C11 -69°; N9-C10-C11-C12 -8°; hydrogen bond N9-H···N1 2.11 Å	0.00
2	H25-N1-C2-C3 179°; N1-C2-C3-C4 121°; C7-C8-N9-C10 -8°; C8-N9-C10-C11 -69°; N9-C10-C11-C12 -9°; hydrogen bond N9-H···N1 2.11 Å	0.41
3	H25-N1-C2-C3 179°; N1-C2-C3-C4 123°; C7-C8-N9-C10 -12°; C8-N9-C10-C11 -171°; N9-C10-C11-C12 -98°; hydrogen bond N9-H···N1 2.08 Å	0.97
4	H25-N1-C2-C3 178°; N1-C2-C3-C4 -124°; C7-C8-N9-C10 -3°; C8-N9-C10-C11 -69°; N9-C10-C11-C12 123°; hydrogen bond N9-H···N1 2.09 Å	1.03
5	H25-N1-C2-C3 -55°; N1-C2-C3-C4 -108°; C7-C8-N9-C10 -18°; C8-N9-C10-C11 -167°; N9-C10-C11-C12 -103°	3.46

O/N=C(/COC(F)(F)F)c1cccs1

conformer	shape	ΔE (kcal/mol)
1	H15-O1-N2-C3 179°; N2-C3-C4-O5 113°; C3-C4-O5-C6 169°; C4-O5-C6-F7 178°; N2-C3-C10-C11 180°	0.00
2	H15-O1-N2-C3 180°; N2-C3-C4-O5 111°; C3-C4-O5-C6 171°; C4-O5-C6-F7 177°; N2-C3-C10-C11 -1°	1.57
3	H15-O1-N2-C3 -179°; N2-C3-C4-O5 120°; C3-C4-O5-C6 -74°; C4-O5-C6-F7 -53°; N2-C3-C10-C11 -4°	2.01

O/N=C(\COC(F)(F)F)c1cccs1

conformer	shape	ΔE (kcal/mol)
1	H15-O1-N2-C3 -179°; N2-C3-C4-O5 112°; C3-C4-O5-C6 169°; C4-O5-C6-F7 177°; N2-C3-C10-C11 179°	0.00
2	H15-O1-N2-C3 179°; N2-C3-C4-O5 -107°; C3-C4-O5-C6 -174°; C4-O5-C6-F7 -58°; N2-C3-C10-C11 177°	0.04
3	H15-O1-N2-C3 178°; N2-C3-C4-O5 -126°; C3-C4-O5-C6 83°; C4-O5-C6-F7 61°; N2-C3-C10-C11 -180°	0.06
4	H15-O1-N2-C3 -179°; N2-C3-C4-O5 -72°; C3-C4-O5-C6 -77°; C4-O5-C6-F7 -174°; N2-C3-C10-C11 175°	1.04
5	H15-O1-N2-C3 179°; N2-C3-C4-O5 -108°; C3-C4-O5-C6 -171°; C4-O5-C6-F7 62°; N2-C3-C10-C11 1°	1.80

O=C1OC[C@H]([SiH3])[C@@H]1c1ccccc1

conformer	shape	ΔE (kcal/mol)
1	C5-C7-C8-C9 94°	0.00
2	C5-C7-C8-C9 -94°	1.01